Conformers (calculated, gas phase, atoms numbered as in the SMILES, hydrogens last, ±0.004 eV):

C#CCCC(=O)OC(=O)CC1CC1:

{"conformer": "1", "shape": "C2-C3-C4-C5 -179°; C3-C4-C5-O6 2°; C4-C5-O7-C8 -179°; C5-O7-C8-O9 -110°; O7-C8-C10-C11 -168°", "relative_energy_ev": 0.000}
{"conformer": "2", "shape": "C2-C3-C4-C5 -180°; C3-C4-C5-O6 -4°; C4-C5-O7-C8 154°; C5-O7-C8-O9 -32°; O7-C8-C10-C11 169°", "relative_energy_ev": 0.005}
{"conformer": "3", "shape": "C2-C3-C4-C5 67°; C3-C4-C5-O6 -125°; C4-C5-O7-C8 -174°; C5-O7-C8-O9 -136°; O7-C8-C10-C11 37°", "relative_energy_ev": 0.009}
{"conformer": "4", "shape": "C2-C3-C4-C5 -180°; C3-C4-C5-O6 16°; C4-C5-O7-C8 -37°; C5-O7-C8-O9 -12°; O7-C8-C10-C11 171°", "relative_energy_ev": 0.023}
{"conformer": "5", "shape": "C2-C3-C4-C5 -66°; C3-C4-C5-O6 -37°; C4-C5-O7-C8 -170°; C5-O7-C8-O9 -142°; O7-C8-C10-C11 146°", "relative_energy_ev": 0.029}

Cc1cnn(C(=O)OCCl)c1:

{"conformer": "1", "shape": "N4-N5-C6-O7 -179°; N5-C6-O8-C9 177°; C6-O8-C9-Cl10 -83°", "relative_energy_ev": 0.000}
{"conformer": "2", "shape": "N4-N5-C6-O7 -2°; N5-C6-O8-C9 174°; C6-O8-C9-Cl10 -86°", "relative_energy_ev": 0.054}
{"conformer": "3", "shape": "N4-N5-C6-O7 -180°; N5-C6-O8-C9 -180°; C6-O8-C9-Cl10 -180°", "relative_energy_ev": 0.085}
{"conformer": "4", "shape": "N4-N5-C6-O7 0°; N5-C6-O8-C9 -180°; C6-O8-C9-Cl10 180°", "relative_energy_ev": 0.119}
{"conformer": "5", "shape": "N4-N5-C6-O7 162°; N5-C6-O8-C9 -38°; C6-O8-C9-Cl10 -56°", "relative_energy_ev": 0.260}